Relaxed molecules, computed positions (Å). Atoms in the order of the SMILES, hydrogens last

C=C/C=C(/CC#N)C(=O)C(C)=O

Double bonds: C1=C2, C3=C4, C8=O9, C10=O12
Triple bond: C6#N7

{"atoms": ["C", "C", "C", "C", "C", "C", "N", "C", "O", "C", "C", "O", "H", "H", "H", "H", "H", "H", "H", "H", "H"],
 "positions": [[-3.223, -2.185, 0.548], [-2.146, -1.549, 0.066], [-1.299, -0.76, 0.939], [-0.187, -0.067, 0.615], [0.594, 0.646, 1.698], [0.92, 2.017, 1.296], [1.175, 3.076, 0.906], [0.317, 0.042, -0.779], [-0.368, -0.11, -1.77], [1.822, 0.294, -0.977], [2.214, 1.162, -2.128], [2.597, -0.268, -0.236], [-3.489, -2.121, 1.595], [-3.859, -2.776, -0.092], [-1.897, -1.606, -0.982], [-1.593, -0.758, 1.985], [1.53, 0.128, 1.904], [0.007, 0.68, 2.614], [1.884, 2.18, -1.918], [3.291, 1.139, -2.254], [1.704, 0.832, -3.031]]}

O=CCC(=O)OC(=O)CB(O)O

Double bonds: O1=C2, C4=O5, C7=O8

{"atoms": ["O", "C", "C", "C", "O", "O", "C", "O", "C", "B", "O", "O", "H", "H", "H", "H", "H", "H", "H"],
 "positions": [[-2.67, -2.317, -0.433], [-1.883, -2.271, 0.472], [-1.662, -1.005, 1.288], [-0.291, -0.986, 1.899], [0.073, -1.693, 2.781], [0.588, -0.003, 1.408], [0.834, -0.042, 0.076], [0.423, -0.942, -0.619], [1.632, 1.116, -0.407], [0.949, 1.836, -1.665], [0.164, 1.159, -2.528], [1.166, 3.151, -1.927], [-1.303, -3.151, 0.79], [-1.873, -0.14, 0.67], [-2.369, -1.039, 2.12], [1.856, 1.793, 0.414], [2.58, 0.712, -0.776], [0.07, 0.232, -2.284], [1.715, 3.59, -1.279]]}

CP(C)CC[C@H](Br)[C@@H]1CO1

{"atoms": ["C", "P", "C", "C", "C", "C", "Br", "C", "C", "O", "H", "H", "H", "H", "H", "H", "H", "H", "H", "H", "H", "H", "H", "H"],
 "positions": [[-2.666, -0.429, 0.529], [-1.624, -1.48, -0.562], [-2.597, -1.332, -2.11], [-0.287, -0.275, -0.964], [0.67, -0.063, 0.201], [1.756, 0.95, -0.1], [2.998, 0.26, -1.451], [2.6, 1.37, 1.074], [2.804, 0.525, 2.244], [1.891, 1.63, 2.285], [-2.862, 0.549, 0.082], [-3.615, -0.931, 0.708], [-2.18, -0.288, 1.493], [-2.045, -1.784, -2.934], [-3.537, -1.871, -2.001], [-2.813, -0.29, -2.357], [-0.731, 0.678, -1.27], [0.26, -0.672, -1.822], [1.12, -1.015, 0.487], [0.129, 0.318, 1.071], [1.329, 1.836, -0.567], [3.36, 2.106, 0.838], [2.339, -0.45, 2.293], [3.701, 0.656, 2.835]]}

N#CC[C@H]1CC[C@H](C(F)(F)F)C1

Triple bond: N1#C2

{"atoms": ["N", "C", "C", "C", "C", "C", "C", "C", "F", "F", "F", "C", "H", "H", "H", "H", "H", "H", "H", "H", "H", "H"],
 "positions": [[2.741, -0.58, 2.591], [1.648, -0.206, 2.528], [0.267, 0.261, 2.399], [-0.173, 0.354, 0.938], [0.667, 1.287, 0.072], [0.213, 0.947, -1.348], [-0.087, -0.569, -1.315], [-1.395, -0.888, -1.987], [-2.437, -0.322, -1.356], [-1.421, -0.451, -3.253], [-1.629, -2.205, -2.019], [-0.1, -0.97, 0.175], [-0.376, -0.424, 2.952], [0.194, 1.236, 2.881], [-1.207, 0.709, 0.936], [1.724, 1.044, 0.202], [0.53, 2.34, 0.318], [0.953, 1.198, -2.103], [-0.696, 1.499, -1.586], [0.667, -1.133, -1.862], [0.836, -1.474, 0.418], [-0.913, -1.651, 0.42]]}

COCOCOCc1ccc(OC)cc1

Aromatic bonds: C8:C9, C8:C15, C9:C10, C10:C11, C11:C14, C14:C15

{"atoms": ["C", "O", "C", "O", "C", "O", "C", "C", "C", "C", "C", "O", "C", "C", "C", "H", "H", "H", "H", "H", "H", "H", "H", "H", "H", "H", "H", "H", "H", "H", "H"],
 "positions": [[3.399, 3.09, 2.116], [3.846, 1.823, 1.664], [2.986, 0.801, 2.007], [1.763, 0.96, 1.311], [0.725, 0.198, 1.856], [0.945, -1.179, 1.752], [1.027, -1.636, 0.399], [-0.248, -1.429, -0.365], [-0.325, -0.504, -1.395], [-1.515, -0.287, -2.093], [-2.65, -1.009, -1.743], [-3.861, -0.88, -2.345], [-3.96, 0.073, -3.384], [-2.589, -1.942, -0.703], [-1.402, -2.145, -0.026], [3.225, 3.071, 3.196], [2.482, 3.386, 1.61], [4.188, 3.8, 1.891], [2.774, 0.801, 3.088], [3.472, -0.13, 1.723], [0.621, 0.389, 2.927], [-0.174, 0.502, 1.318], [1.852, -1.136, -0.113], [1.261, -2.696, 0.485], [0.555, 0.067, -1.661], [-1.538, 0.439, -2.89], [-3.726, 1.076, -3.024], [-3.297, -0.178, -4.214], [-4.99, 0.041, -3.722], [-3.485, -2.492, -0.449], [-1.362, -2.864, 0.782]]}

C=CO[C@H](/C=C/C(=O)OC)S(C)(=O)=O

Double bonds: C1=C2, C5=C6, C7=O8, S11=O13, S11=O14

{"atoms": ["C", "C", "O", "C", "C", "C", "C", "O", "O", "C", "S", "C", "O", "O", "H", "H", "H", "H", "H", "H", "H", "H", "H", "H", "H", "H"],
 "positions": [[-2.404, -3.393, 0.174], [-2.225, -2.163, 0.634], [-1.138, -1.42, 0.231], [-1.043, -0.127, 0.743], [-0.238, 0.75, -0.155], [0.275, 0.334, -1.313], [1.069, 1.207, -2.204], [1.519, 0.839, -3.261], [1.235, 2.446, -1.716], [1.985, 3.319, -2.567], [-0.305, -0.163, 2.411], [1.236, -0.979, 2.155], [-1.138, -1.006, 3.216], [-0.067, 1.199, 2.792], [-3.265, -3.955, 0.496], [-1.705, -3.845, -0.514], [-2.886, -1.679, 1.338], [-2.026, 0.319, 0.936], [-0.082, 1.762, 0.193], [0.126, -0.673, -1.672], [1.475, 3.442, -3.52], [2.041, 4.262, -2.036], [2.977, 2.915, -2.744], [1.847, -0.387, 1.48], [1.696, -1.039, 3.139], [1.043, -1.972, 1.759]]}